## Computed geometry (gas phase, Å, at the energy minimum)

### CC(=O)NC(=O)c1c(N(C)C)nnn1[C@H](CS)NC(C)=O, C11H18N6O3S

Rotational constants (GHz): 0.352, 0.194, 0.166

39
CC(=O)NC(=O)c1c(N(C)C)nnn1[C@H](CS)NC(C)=O C11H18N6O3S
C 1.0880 -1.1812 -2.6157
H 1.7162 -0.3385 4.2473
C 1.5165 -0.8188 3.2917
H -2.8594 -1.8053 -3.4202
C -0.3296 -1.0775 -2.0613
N -0.8015 -2.2292 -0.0075
H 1.6017 -0.2311 -2.4917
H -4.2243 -0.8667 -2.7850
C 0.1457 -0.2624 0.3651
O 1.4768 3.5237 2.5388
S 1.1066 -1.5563 -4.3831
C -3.1799 -1.1168 -2.6382
N 0.8825 1.7977 1.2473
N -1.0224 0.0631 -2.5451
H -0.6298 -0.3732 4.7753
H 2.2445 -0.4626 2.5654
H 0.5854 1.3420 2.1131
C -2.3860 0.1629 -2.7046
O 0.9524 1.4767 -1.0273
O -2.8987 1.2425 -2.9148
H -0.8783 -1.9802 -2.3159
H 0.8327 -2.8599 -4.2604
H 1.6380 -1.9445 -2.0701
C -0.8383 -0.8777 3.8347
H -1.8261 -0.5874 3.4875
H -3.0541 -1.6160 -1.6775
N -0.6885 -2.1100 1.2919
H -0.5339 0.9450 -2.4916
H 2.2495 4.7996 0.5372
N -0.2949 -1.1360 -0.5802
H -0.8253 -1.9589 3.9918
C 1.8482 3.8498 0.2009
C 1.4067 3.0903 1.4127
H 1.0099 4.0034 -0.4749
N 0.1642 -0.4530 2.8569
H 1.6248 -1.9023 3.4028
H 2.5956 3.2872 -0.3532
C 0.6988 1.0789 0.0977
C -0.1134 -0.9176 1.5603

### C=C=CCC(=O)OC, C6H8O2

Rotational constants (GHz): 6.752, 0.856, 0.817

16
C=C=CCC(=O)OC C6H8O2
C 0.6029 -3.4531 -1.2949
H 1.0169 -4.0344 -0.4827
H -1.0028 0.5206 -1.4372
C 0.6429 -0.8398 -1.2321
C -0.5894 2.5602 1.9535
H -0.1217 3.3829 1.4195
H 0.1114 2.1679 2.6855
C 0.6264 -2.1461 -1.2659
O 1.1764 1.3733 0.4303
H -1.5051 2.8841 2.4339
H 1.4956 -0.3049 -1.6306
C 0.0324 1.0169 0.3194
C -0.4727 -0.0228 -0.6503
H 0.1742 -3.9841 -2.1335
O -0.9788 1.5298 1.0380
H -1.2088 -0.6504 -0.1528

### C/N=C(\Cc1ccc(F)cc1)Oc1ccccc1, C15H14FNO

Rotational constants (GHz): 0.787, 0.219, 0.192

32
C/N=C(\Cc1ccc(F)cc1)Oc1ccccc1 C15H14FNO
H -0.4270 3.2523 -2.6637
H 2.0434 2.2108 3.1993
H -1.3314 -2.0815 -1.5594
O -1.1760 -0.0594 0.9588
H 1.0746 -3.6336 0.3406
H 1.2681 1.3219 5.3743
H -1.4841 1.6363 -1.0888
C 0.6035 0.3494 -4.0774
H 0.8993 1.5188 1.0993
H -0.6443 -0.2450 5.4544
C -0.3028 0.1455 4.5063
H -2.4013 -0.8227 -0.9507
H 0.4298 -2.9547 -1.1618
H 1.1892 0.0129 -4.9197
C 0.9693 -2.7199 -0.2412
F 1.0007 2.5763 -4.7023
N 0.3537 -1.7102 0.5901
C 1.2087 1.5256 3.2378
C -0.7484 -0.0977 -2.1150
C -0.4930 0.2656 2.1257
C 0.0085 -0.5464 -3.1945
C -0.6290 -1.0418 0.1756
H 0.1361 -1.6088 -3.3551
C 0.7723 1.0256 4.4612
C 0.4305 1.7017 -3.8567
C -0.9024 1.2770 -1.9267
H 1.9718 -2.3884 -0.5105
H -1.7780 -0.9249 3.3441
C -0.3139 2.1867 -2.7960
C -1.3602 -1.0783 -1.1421
C 0.5747 1.1471 2.0611
C -0.9428 -0.2400 3.3329